Reaction enthalpies from bond strengths, calculated (isolated molecules, 298.15 K, bond dissociation enthalpies in kJ/mol, machine-learned potential, ±2 kJ/mol)

CNC1(CN)CCCNC1 + C → CN + CNC1(C)CCCNC1; broken N-C in CNC1(CN)CCCNC1 353.3, C-H in C 438.0; formed N-C in CN 352.4, C-H in CNC1(C)CCCNC1 422.3; ΔH 791.3 - 774.7 = 16.6 kJ/mol

CNC1(N)CCC1 + C → CN + CNC1CCC1; broken N-C in CNC1(N)CCC1 353.3, C-H in C 438.0; formed N-C in CN 352.4, C-H in CNC1CCC1 387.1; ΔH 791.3 - 739.5 = 51.8 kJ/mol